# Conformers (calculated, gas phase, atoms numbered as in the SMILES, hydrogens last, ±0.004 eV)

## CSCSC(=O)CCc1ccccc1

conformer: shape, relative energy (eV)
1: C1-S2-C3-S4 63°; S2-C3-S4-C5 80°; C3-S4-C5-O6 4°; S4-C5-C7-C8 116°; C5-C7-C8-C9 -64°, 0.000
2: C1-S2-C3-S4 66°; S2-C3-S4-C5 -104°; C3-S4-C5-O6 -2°; S4-C5-C7-C8 132°; C5-C7-C8-C9 -67°, 0.026
3: C1-S2-C3-S4 66°; S2-C3-S4-C5 -105°; C3-S4-C5-O6 0°; S4-C5-C7-C8 115°; C5-C7-C8-C9 178°, 0.056
4: C1-S2-C3-S4 66°; S2-C3-S4-C5 -102°; C3-S4-C5-O6 -3°; S4-C5-C7-C8 164°; C5-C7-C8-C9 178°, 0.062

## CSCSC(=O)Cc1ccccc1

1: C1-S2-C3-S4 -65°; S2-C3-S4-C5 100°; C3-S4-C5-O6 9°; S4-C5-C7-C8 93°; C5-C7-C8-C9 81°, 0.000
2: C1-S2-C3-S4 -64°; S2-C3-S4-C5 100°; C3-S4-C5-O6 8°; S4-C5-C7-C8 95°; C5-C7-C8-C9 81°, 0.000
3: C1-S2-C3-S4 67°; S2-C3-S4-C5 -106°; C3-S4-C5-O6 3°; S4-C5-C7-C8 98°; C5-C7-C8-C9 77°, 0.042

## CSCSC(=O)Cc1ccncc1

1: C1-S2-C3-S4 -65°; S2-C3-S4-C5 101°; C3-S4-C5-O6 7°; S4-C5-C7-C8 96°; C5-C7-C8-C9 -98°, 0.000
2: C1-S2-C3-S4 67°; S2-C3-S4-C5 -106°; C3-S4-C5-O6 1°; S4-C5-C7-C8 102°; C5-C7-C8-C9 65°, 0.035
3: C1-S2-C3-S4 74°; S2-C3-S4-C5 -169°; C3-S4-C5-O6 -2°; S4-C5-C7-C8 51°; C5-C7-C8-C9 70°, 0.119

## C[Si](C)(C)CC(=O)SCC#N

1: C1-Si2-C5-C6 53°; Si2-C5-C6-O7 75°; C5-C6-S8-C9 169°; C6-S8-C9-C10 -76°, 0.000
2: C1-Si2-C5-C6 -173°; Si2-C5-C6-O7 -72°; C5-C6-S8-C9 -178°; C6-S8-C9-C10 -91°, 0.044
3: C1-Si2-C5-C6 -61°; Si2-C5-C6-O7 76°; C5-C6-S8-C9 178°; C6-S8-C9-C10 114°, 0.044
4: C1-Si2-C5-C6 -62°; Si2-C5-C6-O7 76°; C5-C6-S8-C9 176°; C6-S8-C9-C10 177°, 0.057

## C[Si](C)(C)CC(=O)SCC(N)=O

1: C1-Si2-C5-C6 72°; Si2-C5-C6-O7 85°; C5-C6-S8-C9 177°; C6-S8-C9-C10 -85°; S8-C9-C10-N11 83°; hydrogen bond N11-H···O7 2.06 Å, 0.000
2: C1-Si2-C5-C6 -52°; Si2-C5-C6-O7 -72°; C5-C6-S8-C9 -172°; C6-S8-C9-C10 -88°; S8-C9-C10-N11 82°; hydrogen bond N11-H···O7 2.05 Å, 0.006
3: C1-Si2-C5-C6 -173°; Si2-C5-C6-O7 80°; C5-C6-S8-C9 173°; C6-S8-C9-C10 88°; S8-C9-C10-N11 -82°; hydrogen bond N11-H···O7 2.06 Å, 0.010
4: C1-Si2-C5-C6 -67°; Si2-C5-C6-O7 73°; C5-C6-S8-C9 175°; C6-S8-C9-C10 76°; S8-C9-C10-N11 16°, 0.114

## C[Si](C)(C)CC(=O)SCC1CC1

1: C1-Si2-C5-C6 173°; Si2-C5-C6-O7 75°; C5-C6-S8-C9 172°; C6-S8-C9-C10 -93°; S8-C9-C10-C11 153°, 0.000
2: C1-Si2-C5-C6 52°; Si2-C5-C6-O7 71°; C5-C6-S8-C9 177°; C6-S8-C9-C10 96°; S8-C9-C10-C11 -153°, 0.030
3: C1-Si2-C5-C6 -58°; Si2-C5-C6-O7 79°; C5-C6-S8-C9 177°; C6-S8-C9-C10 175°; S8-C9-C10-C11 81°, 0.070